Reaction enthalpies from bond strengths (calculated, isolated molecules, 298.15 K, bond dissociation enthalpies in kJ/mol, machine-learned potential, ±1.9 kJ/mol):

Nc1nc(F)cs1 + water, O → Nc1nc(O)cs1 + hydrogen fluoride, F: ΔH -23.1 kJ/mol
  broken: C-F in Nc1nc(F)cs1 532.8, O-H in water, O 496.4
  formed: C-O in Nc1nc(O)cs1 482.0, F-H in hydrogen fluoride, F 570.3